Calculated bonds broken and formed (isolated molecules, 298.15 K, bond dissociation enthalpies in kcal/mol, ±0.6 kcal/mol)

CCCC(=O)N(C)CC(C)(C)C + ClCl → CCCC(=O)N(C)CCl + CC(C)(C)Cl: ΔH -27.0 kcal/mol
  broken: C-C in CCCC(=O)N(C)CC(C)(C)C 80.2, Cl-Cl in ClCl 57.8
  formed: C-Cl in CCCC(=O)N(C)CCl 79.6, C-Cl in CC(C)(C)Cl 85.4

CCCC(=O)N(C)CC(C)=O + Cl → CCCCl + CC(=O)CN(C)C=O: ΔH 9.8 kcal/mol
  broken: C-C in CCCC(=O)N(C)CC(C)=O 87.1, Cl-H in Cl 103.0
  formed: C-Cl in CCCCl 85.1, C-H in CC(=O)CN(C)C=O 95.2

CCCC(=O)N(C)CC(F)(F)F + OO → O + CN(CC(F)(F)F)C(=O)CCCO: ΔH -62.8 kcal/mol
  broken: H-C in CCCC(=O)N(C)CC(F)(F)F 101.5, O-O in OO 50.1
  formed: H-O in O 118.6, C-O in CN(CC(F)(F)F)C(=O)CCCO 95.8

CCCC(=O)N(C)CC(N)=O + CCl → C + CCCC(=O)N(C)C(Cl)C(N)=O: ΔH -3.2 kcal/mol
  broken: H-C in CCCC(=O)N(C)CC(N)=O 94.3, C-Cl in CCl 83.6
  formed: H-C in C 104.7, C-Cl in CCCC(=O)N(C)C(Cl)C(N)=O 76.4